Calculated enthalpies of homolysis (isolated molecules, 298.15 K, machine-learned potential, ±0.02 eV)

C#CC(O)CC=O:

| bond | radicals formed | enthalpy of homolysis (eV) |
| --- | --- | --- |
| C-H | [C]#CC(O)CC=O + [H] | 5.783 |
| C-C | [C]#C + O=CC[CH]O | 5.112 |
| O-H | C#CC([O])CC=O + [H] | 4.721 |
| C-H | C#CC(O)[CH]C=O + [H] | 4.074 |
| C-H | C#CC(O)C[C]=O + [H] | 3.904 |
| C-C | C#CC([CH2])O + [CH]=O | 3.713 |
| C-H | C#C[C](O)CC=O + [H] | 3.641 |
| C-O | C#C[CH]CC=O + [OH] | 3.609 |
| C-C | C#C[CH]O + [CH2]C=O | 2.979 |

C#CC(O)CCC#N:

| bond | radicals formed | enthalpy of homolysis (eV) |
| --- | --- | --- |
| C-H | [C]#CC(O)CCC#N + [H] | 5.789 |
| C-C | C#CC(O)C[CH2] + [C]#N | 5.270 |
| C-C | [C]#C + N#CCC[CH]O | 5.177 |
| O-H | C#CC([O])CCC#N + [H] | 4.691 |
| C-H | C#CC(O)[CH]CC#N + [H] | 4.469 |
| C-H | C#CC(O)C[CH]C#N + [H] | 4.070 |
| C-C | C#CC([CH2])O + [CH2]C#N | 3.712 |
| C-H | C#C[C](O)CCC#N + [H] | 3.637 |
| C-O | C#C[CH]CCC#N + [OH] | 3.612 |
| C-C | C#C[CH]O + [CH2]CC#N | 3.337 |